Electron affinities of radicals (calculated, isolated molecules, 298.15 K, ±1.6 to 3 kJ/mol)

radical: anion; electron affinity (kJ/mol)
N[C]1COC1=O: N[C-]1COC1=O; 129
[NH]C1COC1=O: [NH-]C1COC1=O; 155
O=C(O)[C]1CCN(c2ccccc2)CC1: O=C(O)[C-]1CCN(c2ccccc2)CC1; 174
[S]C1CC1: [S-]C1CC1; 183
[CH2]C(=O)Nc1cccc(C(=O)O)c1: [CH2-]C(=O)Nc1cccc(C(=O)O)c1; 204
COC[C]1COC1=O: COC[C-]1COC1=O; 211
O=C(Nc1cc2ncccc2cn1)[C]1CCCc2ncncc2C1: O=C(Nc1cc2ncccc2cn1)[C-]1CCCc2ncncc2C1; 211
[O]C1CCCCC1C(F)(F)F: [O-]C1CCCCC1C(F)(F)F; 228
[CH2]C(=O)Nc1ccc(C(F)(F)F)cn1: [CH2-]C(=O)Nc1ccc(C(F)(F)F)cn1; 231
C=Cc1cccc(S(=O)(=O)N[CH]C(C)=O)c1: C=Cc1cccc(S(=O)(=O)N[CH-]C(C)=O)c1; 236
[CH2]C(=O)CNS(=O)(=O)c1cccc(C=C)c1: C=Cc1cccc(S(=O)(=O)NCC([CH2-])=O)c1; 275
CC(=O)[N]c1cccc(C(=O)O)c1: CC(=O)[N-]c1cccc(C(=O)O)c1; 290
O=C([N]c1cc2ncccc2cn1)C1CCCc2ncncc2C1: O=C([N-]c1cc2ncccc2cn1)C1CCCc2ncncc2C1; 317
CC(=O)[N]c1ccc(C(F)(F)F)cn1: CC(=O)[N-]c1ccc(C(F)(F)F)cn1; 327
C=Cc1cccc(S(=O)(=O)[N]CC(C)=O)c1: C=Cc1cccc(S(=O)(=O)[N-]CC(C)=O)c1; 343
[O]C(=O)C1CCN(c2ccccc2)CC1: O=C([O-])C1CCN(c2ccccc2)CC1; 346
CC(=O)Nc1cccc(C([O])=O)c1: CC(=O)Nc1cccc(C(=O)[O-])c1; 362